# Enthalpies of isomers (computed, isolated molecules, 298.15 K)

## C13H11FO2 (±0.3 kcal/mol)

isomer: ΔH relative to the lowest isomer listed (kcal/mol)
- Fc1ccc(CO/C=C\c2ccco2)cc1: 0.0
- Fc1ccc(CO/C=C/c2ccco2)cc1: 0.2

## C5H6FN3 (±0.4 kcal/mol)

- NCc1cnc(F)cn1: 9.7
- NCc1ncc(F)cn1: 10.6
- NCc1ccnc(F)n1: 0.0
- NCc1cnc(F)nc1: 3.5
- Cc1ncnnc1CF: 29.3

## C10H14N6O3S (±0.9 kcal/mol)

- O=S(=O)(Nc1cn[nH]n1)[C@H]1CCc2n[nH]cc2CCO1: 0.0
- C#C[C@]1(CNc2nn[nH]n2)S[C@H](C(=O)OC)C[C@@H]1NO: 56.6
- O=[N+]([O-])[C@]1(/C=N/O)CC[C@@H](/N=C/c2nncs2)CNC1: 88.5

## C13H10N4O2S (±0.9 kcal/mol)

- O=S(=O)(Nc1ccc2cnncc2c1)c1ccccn1: 18.6
- O=S(=O)(Nc1ccc2nccnc2c1)c1ccccn1: 0.0
- Nc1ccccc1S(=O)(=O)c1ccc2nnncc2c1: 33.0
- O=S(=O)(Nc1ccnnc1)c1ccc2ccccc2n1: 18.5

## C6H6FN (±0.18 kcal/mol)

- C=C(/C=C\F)CC#N: 0.0
- C=C(/C=C/F)CC#N: 0.2

## C8H14N2O (±0.2 kcal/mol)

- CC[C@]12C[C@H]1[C@H](/C=N\O)CN2: 0.3
- CC[C@]12C[C@H]1[C@@H](/C=N\O)CN2: 0.6
- CC[C@]12C[C@H]1[C@H](/C=N/O)CN2: 0.0